**Conformers (calculated, gas phase, atoms numbered as in the SMILES, hydrogens last, from a machine-learned potential, ±0.4 kJ/mol)**

**CO/C(Cc1ccc(F)cc1)=N/CS**

conformer: shape | energy above the lowest (kJ/mol)
1: C1-O2-C3-C4 178°; O2-C3-C4-C5 -107°; C3-C4-C5-C6 49°; C3-N12-C13-S14 -107°; N12-C13-S14-H26 74° | 0.00
2: C1-O2-C3-C4 178°; O2-C3-C4-C5 -107°; C3-C4-C5-C6 -127°; C3-N12-C13-S14 -100°; N12-C13-S14-H26 -66° | 2.34
3: C1-O2-C3-C4 179°; O2-C3-C4-C5 -54°; C3-C4-C5-C6 -75°; C3-N12-C13-S14 -85°; N12-C13-S14-H26 -56° | 2.61
4: C1-O2-C3-C4 -178°; O2-C3-C4-C5 68°; C3-C4-C5-C6 -101°; C3-N12-C13-S14 -81°; N12-C13-S14-H26 -57° | 4.13
5: C1-O2-C3-C4 -179°; O2-C3-C4-C5 99°; C3-C4-C5-C6 -49°; C3-N12-C13-S14 -87°; N12-C13-S14-H26 -180° | 5.89

**CO/C(Cc1ccc(F)cc1)=N\CS**

1: C1-O2-C3-C4 -12°; O2-C3-C4-C5 -72°; C3-C4-C5-C6 -38°; C3-N12-C13-S14 79°; N12-C13-S14-H26 -74° | 0.00
2: C1-O2-C3-C4 -13°; O2-C3-C4-C5 -69°; C3-C4-C5-C6 -28°; C3-N12-C13-S14 84°; N12-C13-S14-H26 69° | 1.20
3: C1-O2-C3-C4 -14°; O2-C3-C4-C5 -72°; C3-C4-C5-C6 -45°; C3-N12-C13-S14 -79°; N12-C13-S14-H26 -68° | 3.67
4: C1-O2-C3-C4 -8°; O2-C3-C4-C5 -74°; C3-C4-C5-C6 137°; C3-N12-C13-S14 -78°; N12-C13-S14-H26 75° | 3.90

**C[Si](C)(CS(C)(=O)=O)c1cccnc1**

1: C1-Si2-C4-S5 -151°; Si2-C4-S5-C6 -169°; C1-Si2-C9-C10 172° | 0.00
2: C1-Si2-C4-S5 72°; Si2-C4-S5-C6 85°; C1-Si2-C9-C10 -29° | 1.62
3: C1-Si2-C4-S5 -60°; Si2-C4-S5-C6 -178°; C1-Si2-C9-C10 -21° | 2.68
4: C1-Si2-C4-S5 -28°; Si2-C4-S5-C6 -169°; C1-Si2-C9-C10 -129° | 4.24
5: C1-Si2-C4-S5 62°; Si2-C4-S5-C6 -180°; C1-Si2-C9-C10 -61° | 5.76

**NCC/C=C/C(=O)CC(N)=O**

1: H12-N1-C2-C3 63°; N1-C2-C3-C4 -58°; C2-C3-C4-C5 -109°; C4-C5-C6-O7 -173°; C5-C6-C8-C9 -76° | 0.00
2: H12-N1-C2-C3 179°; N1-C2-C3-C4 67°; C2-C3-C4-C5 -118°; C4-C5-C6-O7 175°; C5-C6-C8-C9 -166°; hydrogen bond N10-H···O7 1.93 Å | 4.13
3: H12-N1-C2-C3 -63°; N1-C2-C3-C4 -66°; C2-C3-C4-C5 107°; C4-C5-C6-O7 174°; C5-C6-C8-C9 -161°; hydrogen bond N10-H···O7 1.95 Å | 4.96
4: H12-N1-C2-C3 -57°; N1-C2-C3-C4 65°; C2-C3-C4-C5 -114°; C4-C5-C6-O7 -2°; C5-C6-C8-C9 -158°; hydrogen bond N10-H···O7 1.96 Å | 5.23
5: H12-N1-C2-C3 74°; N1-C2-C3-C4 65°; C2-C3-C4-C5 124°; C4-C5-C6-O7 -4°; C5-C6-C8-C9 -155°; hydrogen bond N10-H···O7 1.95 Å | 6.55

**CN(C)[P@H]CP(C)C**

1: C1-N2-P4-C5 43°; N2-P4-C5-P6 71°; P4-C5-P6-C7 175° | 0.00
2: C1-N2-P4-C5 47°; N2-P4-C5-P6 -171°; P4-C5-P6-C7 -74° | 2.85
3: C1-N2-P4-C5 50°; N2-P4-C5-P6 -86°; P4-C5-P6-C7 -175° | 5.15
4: C1-N2-P4-C5 -114°; N2-P4-C5-P6 78°; P4-C5-P6-C7 -87° | 5.71
5: C1-N2-P4-C5 46°; N2-P4-C5-P6 -178°; P4-C5-P6-C7 43° | 5.94

**C[S@](=O)CC[C@H](Br)c1ccncc1**

1: C1-S2-C4-C5 60°; S2-C4-C5-C6 66°; C4-C5-C6-Br7 -180°; C5-C6-C8-C9 -111° | 0.00
2: C1-S2-C4-C5 168°; S2-C4-C5-C6 -81°; C4-C5-C6-Br7 -68°; C5-C6-C8-C9 -118° | 0.11
3: C1-S2-C4-C5 168°; S2-C4-C5-C6 61°; C4-C5-C6-Br7 179°; C5-C6-C8-C9 -118° | 1.72
4: C1-S2-C4-C5 175°; S2-C4-C5-C6 -175°; C4-C5-C6-Br7 -62°; C5-C6-C8-C9 61° | 2.93
5: C1-S2-C4-C5 172°; S2-C4-C5-C6 -175°; C4-C5-C6-Br7 -177°; C5-C6-C8-C9 47° | 4.12